Calculated conformers (gas phase, atoms numbered as in the SMILES, hydrogens last, from a machine-learned potential, ±0.1 kcal/mol)

**N#C[C@@H]1OCC[C@H](O)[C@H]1NOC(F)F**

conformer  shape                                                                                                                                              ΔE (kcal/mol)
1          C6-C7-O8-H21 -178°; C7-C9-N10-O11 74°; C9-N10-O11-C12 -134°; N10-O11-C12-F13 60°; C2 on C3 equatorial; O8 on C7 equatorial; N10 on C9 equatorial   0.00
2          C6-C7-O8-H21 -163°; C7-C9-N10-O11 75°; C9-N10-O11-C12 -142°; N10-O11-C12-F13 -74°; C2 on C3 equatorial; O8 on C7 equatorial; N10 on C9 equatorial  1.71
3          C6-C7-O8-H21 -48°; C7-C9-N10-O11 -163°; C9-N10-O11-C12 -137°; N10-O11-C12-F13 55°; C2 on C3 equatorial; O8 on C7 equatorial; N10 on C9 equatorial  3.28
4          C6-C7-O8-H21 65°; C7-C9-N10-O11 -151°; C9-N10-O11-C12 -140°; N10-O11-C12-F13 -71°; C2 on C3 equatorial; O8 on C7 equatorial; N10 on C9 equatorial  3.39
5          C6-C7-O8-H21 169°; C7-C9-N10-O11 -85°; C9-N10-O11-C12 139°; N10-O11-C12-F13 -63°; C2 on C3 equatorial; O8 on C7 equatorial; N10 on C9 equatorial   3.46

**CCC(=O)N[C@@H]1CC[C@@H]([P@@](C)CC(=O)NC2CCCCC2)N1**

conformer  shape                                                                                                                                                  ΔE (kcal/mol)
1          C1-C2-C3-O4 -31°; C2-C3-N5-C6 175°; C3-N5-C6-C7 175°; C8-C9-P10-C11 70°; C9-P10-C12-C13 -178°; N15 on C16 equatorial; hydrogen bond N22-H···O4 2.29 Å  0.00
2          C1-C2-C3-O4 -6°; C2-C3-N5-C6 174°; C3-N5-C6-C7 67°; C8-C9-P10-C11 -172°; C9-P10-C12-C13 -47°; N15 on C16 equatorial; hydrogen bond N22-H···O4 2.22 Å   1.46
3          C1-C2-C3-O4 172°; C2-C3-N5-C6 -178°; C3-N5-C6-C7 60°; C8-C9-P10-C11 -180°; C9-P10-C12-C13 -167°; N15 on C16 equatorial                                 3.07
4          C1-C2-C3-O4 68°; C2-C3-N5-C6 7°; C3-N5-C6-C7 -173°; C8-C9-P10-C11 -172°; C9-P10-C12-C13 -170°; N15 on C16 equatorial                                   4.43
5          C1-C2-C3-O4 19°; C2-C3-N5-C6 -175°; C3-N5-C6-C7 -81°; C8-C9-P10-C11 -53°; C9-P10-C12-C13 -159°; N15 on C16 equatorial                                  4.57

**COCc1ccc([N+](=O)[O-])[nH]1**

conformer  shape                                                   ΔE (kcal/mol)
1          C1-O2-C3-C4 -70°; O2-C3-C4-C5 139°; C6-C7-N8-O9 -178°   0.00
2          C1-O2-C3-C4 -175°; O2-C3-C4-C5 -156°; C6-C7-N8-O9 179°  0.27
3          C1-O2-C3-C4 -178°; O2-C3-C4-C5 -168°; C6-C7-N8-O9 179°  0.31
4          C1-O2-C3-C4 65°; O2-C3-C4-C5 57°; C6-C7-N8-O9 -1°       1.73

19
COCc1ccc([N+](=O)[O-])[nH]1 conformer 1, 0.00 kcal/mol
C -2.0336 -1.7451 -0.3681
O -0.7946 -2.2373 0.1078
C -0.2902 -1.4684 1.1779
C 0.1707 -0.1196 0.7301
C 0.0352 1.1353 1.2955
C 0.6910 2.0640 0.4553
C 1.1904 1.3282 -0.5918
N 1.9125 1.7413 -1.7433
O 2.2137 0.8661 -2.5546
O 2.1834 2.9283 -1.8511
N 0.8820 0.0137 -0.4217
H -2.7844 -1.7574 0.4265
H -1.9408 -0.7255 -0.7503
H -2.3474 -2.4041 -1.1712
H -1.0390 -1.3441 1.9665
H 0.5421 -2.0417 1.5850
H -0.4812 1.3521 2.2143
H 0.7894 3.1272 0.5755
H 1.1009 -0.7131 -1.0822

19
COCc1ccc([N+](=O)[O-])[nH]1 conformer 2, 0.27 kcal/mol
C 0.2807 1.4108 2.9981
O 0.0834 0.5718 1.8796
C 0.8783 0.9696 0.7864
C 0.5220 0.1097 -0.3760
C 1.2330 -0.2409 -1.5101
C 0.3909 -1.0408 -2.3142
C -0.7952 -1.1432 -1.6268
N -1.9853 -1.8463 -1.9464
O -2.9051 -1.7860 -1.1304
O -2.0191 -2.4601 -3.0037
N -0.7146 -0.4415 -0.4636
H -0.3569 1.0394 3.7938
H 0.0079 2.4438 2.7653
H 1.3226 1.3850 3.3273
H 1.9443 0.8638 1.0129
H 0.6891 2.0256 0.5555
H 2.2454 0.0487 -1.7307
H 0.6046 -1.4955 -3.2639
H -1.4261 -0.4139 0.2470

19
COCc1ccc([N+](=O)[O-])[nH]1 conformer 3, 0.31 kcal/mol
C -1.6722 2.8332 -0.4334
O -0.9669 1.6121 -0.5018
C -0.9395 0.9555 0.7429
C -0.1278 -0.2862 0.5855
C 0.0454 -1.3821 1.4138
C 0.9601 -2.2539 0.7839
C 1.3002 -1.6474 -0.4026
N 2.1632 -2.0792 -1.4415
O 2.2731 -1.3398 -2.4198
O 2.7380 -3.1495 -1.2984
N 0.6444 -0.4601 -0.5147
H -1.6329 3.2812 -1.4208
H -1.2123 3.5101 0.2915
H -2.7152 2.6666 -0.1522
H -1.9529 0.7034 1.0737
H -0.4939 1.6092 1.5026
H -0.4338 -1.5340 2.3651
H 1.3299 -3.2015 1.1299
H 0.6931 0.1622 -1.3036

19
COCc1ccc([N+](=O)[O-])[nH]1 conformer 4, 1.73 kcal/mol
C 2.2685 0.1118 1.4989
O 1.1412 0.3748 2.3089
C 0.1162 1.0373 1.6047
C -0.4734 0.2043 0.5107
C -1.0717 -1.0440 0.5599
C -1.4210 -1.4144 -0.7557
C -1.0212 -0.3699 -1.5563
N -1.1224 -0.1871 -2.9596
O -1.6273 -1.0839 -3.6187
O -0.6874 0.8720 -3.4147
N -0.4475 0.5992 -0.7927
H 3.0128 -0.3548 2.1362
H 2.6771 1.0397 1.0862
H 2.0223 -0.5651 0.6771
H 0.4879 1.9792 1.1803
H -0.6423 1.2770 2.3468
H -1.2249 -1.6202 1.4555
H -1.9029 -2.3128 -1.0951
H -0.0841 1.4568 -1.1723

**CC(=O)C[SiH2]C(C)(C)C**

conformer  shape                                                     ΔE (kcal/mol)
1          C1-C2-C4-Si5 84°; C2-C4-Si5-C6 58°; C4-Si5-C6-C7 -74°     0.00
2          C1-C2-C4-Si5 89°; C2-C4-Si5-C6 180°; C4-Si5-C6-C7 179°    0.83
3          C1-C2-C4-Si5 93°; C2-C4-Si5-C6 -176°; C4-Si5-C6-C7 -178°  0.85
4          C1-C2-C4-Si5 -171°; C2-C4-Si5-C6 73°; C4-Si5-C6-C7 -64°   2.60

**CC[C@@]1(OCB(O)O)SOC[C@@H]1B(O)O**

conformer  shape                                                                                                                                                    ΔE (kcal/mol)
1          C1-C2-C3-O4 167°; C2-C3-O4-C5 59°; C3-O4-C5-B6 161°; O4-C5-B6-O7 -10°; C5-B6-O7-H23 0°; hydrogen bond O7-H···O4 2.23 Å; hydrogen bond O15-H···O4 1.88 Å  0.00
2          C1-C2-C3-O4 55°; C2-C3-O4-C5 57°; C3-O4-C5-B6 162°; O4-C5-B6-O7 -12°; C5-B6-O7-H23 0°; hydrogen bond O7-H···O4 2.26 Å; hydrogen bond O15-H···O4 1.88 Å   2.33
3          C1-C2-C3-O4 53°; C2-C3-O4-C5 61°; C3-O4-C5-B6 179°; O4-C5-B6-O7 4°; C5-B6-O7-H23 179°; hydrogen bond O15-H···O4 1.91 Å                                   3.03
4          C1-C2-C3-O4 55°; C2-C3-O4-C5 62°; C3-O4-C5-B6 -179°; O4-C5-B6-O7 7°; C5-B6-O7-H23 180°; hydrogen bond O14-H···O4 1.91 Å                                  4.20
5          C1-C2-C3-O4 -63°; C2-C3-O4-C5 167°; C3-O4-C5-B6 169°; O4-C5-B6-O7 -11°; C5-B6-O7-H23 -178°; hydrogen bond O15-H···O4 1.95 Å                              5.72